**Bonds broken and formed, computed (isolated molecules, 298.15 K, bond dissociation enthalpies in kJ/mol, ±2 kJ/mol)**

CC(=O)c1coc(C(N)=O)n1 + Br (hydrogen bromide) → CC(=O)c1coc(Br)n1 + NC=O (formamide): ΔH 68 kJ/mol
  broken: C-C in CC(=O)c1coc(C(N)=O)n1 448, Br-H in Br (hydrogen bromide) 365
  formed: C-Br in CC(=O)c1coc(Br)n1 352, C-H in NC=O (formamide) 393